Relaxed molecules: calculated positions (Å); atoms in the order of the SMILES, hydrogens last

atom x y z
C1 -0.80 3.09 -2.75
S2 -0.90 3.10 -0.99
O3 -0.15 4.22 -0.51
O4 -2.28 2.93 -0.63
C5 -0.03 1.65 -0.52
C6 -0.68 0.65 0.06
C7 -0.08 -0.59 0.58
C8 -0.93 -1.62 0.98
C9 -0.42 -2.82 1.45
C10 0.96 -3.00 1.53
C11 1.50 -4.23 2.03
N12 1.93 -5.23 2.42
C13 1.82 -1.97 1.15
C14 1.30 -0.78 0.67
H15 0.25 3.10 -3.05
H16 -1.32 2.22 -3.14
H17 -1.28 4.01 -3.08
H18 1.04 1.69 -0.69
H19 -1.75 0.75 0.17
H20 -2.00 -1.48 0.92
H21 -1.08 -3.62 1.76
H22 2.89 -2.11 1.23
H23 1.98 0.02 0.39

Bonds of each atom but hydrogen, with their lengths:
C1: S2 1.76, H15 1.09, H16 1.09, H17 1.09
S2: C1 1.76, O3 1.43, O4 1.44, C5 1.76
O3: S2 1.43
O4: S2 1.44
C5: S2 1.76, C6 1.33, H18 1.08
C6: C5 1.33, C7 1.47, H19 1.08
C7: C6 1.47, C8 1.39, C14 1.40
C8: C7 1.39, C9 1.39, H20 1.08
C9: C8 1.39, C10 1.39, H21 1.08
C10: C9 1.39, C11 1.43, C13 1.39
C11: C10 1.43, N12 1.16
N12: C11 1.16
C13: C10 1.39, C14 1.38, H22 1.08
C14: C7 1.40, C13 1.38, H23 1.09

Double bonds: S2=O3, S2=O4, C5=C6
Triple bond: C11#N12
Aromatic bonds: C7:C8, C7:C14, C8:C9, C9:C10, C10:C13, C13:C14

SMILES: CS(=O)(=O)/C=C/c1ccc(C#N)cc1


atom x y z
O1 0.75 1.81 4.27
C2 1.50 1.99 3.35
O3 2.73 2.55 3.52
C4 1.24 1.67 1.91
C5 0.00 0.87 1.72
C6 -0.12 -0.08 0.79
O7 0.91 -0.38 -0.06
C8 0.67 -1.50 -0.90
C9 -0.42 -1.27 -1.90
C10 -1.56 -2.01 -2.08
C11 -2.38 -1.52 -3.13
C12 -1.84 -0.41 -3.72
S13 -0.35 0.04 -3.01
H14 2.81 2.74 4.46
H15 1.18 2.63 1.39
H16 2.11 1.16 1.50
H17 -0.85 1.06 2.36
H18 -1.04 -0.64 0.65
H19 0.41 -2.38 -0.29
H20 1.62 -1.69 -1.39
H21 -1.79 -2.88 -1.48
H22 -3.31 -1.96 -3.43
H23 -2.25 0.18 -4.53

Bonds of each atom but hydrogen, with their lengths:
O1: C2 1.20
C2: O1 1.20, O3 1.36, C4 1.50
O3: C2 1.36, H14 0.96
C4: C2 1.50, C5 1.49, H15 1.09, H16 1.09
C5: C4 1.49, C6 1.33, H17 1.08
C6: C5 1.33, O7 1.37, H18 1.09
O7: C6 1.37, C8 1.42
C8: O7 1.42, C9 1.50, H19 1.10, H20 1.09
C9: C8 1.50, C10 1.37, S13 1.72
C10: C9 1.37, C11 1.42, H21 1.08
C11: C10 1.42, C12 1.37, H22 1.07
C12: C11 1.37, S13 1.71, H23 1.08
S13: C9 1.72, C12 1.71

Double bonds: O1=C2, C5=C6
Aromatic bonds: C9:C10, C9:S13, C10:C11, C11:C12, C12:S13

SMILES: O=C(O)C/C=C\OCc1cccs1